Molecules in contact, computed (gas phase, best geometry found, against the relaxed molecules far apart, ±0.1 kcal/mol)

pair                              energy gained on contact (kcal/mol)  closest contact
NCCC(N)=S with bromomethane, CBr  5.1                                  H···H 2.50 Å

19
NCCC(N)=S and CBr, energy gained on contact 5.1 kcal/mol
N 2.055 -0.387 0.340
C 1.584 0.823 1.025
C 0.077 0.993 0.869
C -0.429 1.261 -0.532
N 0.280 0.703 -1.514
S -1.802 2.144 -0.797
H 1.600 -1.205 0.729
H 3.050 -0.504 0.470
H 1.813 0.819 2.094
H 2.098 1.679 0.585
H -0.270 1.808 1.498
H -0.421 0.087 1.227
H -0.021 0.851 -2.462
H 1.093 0.139 -1.281
C -2.268 -1.739 -0.554
Br -1.002 -2.764 0.506
H -3.212 -2.266 -0.514
H -1.880 -1.693 -1.563
H -2.347 -0.748 -0.124